Proton affinities (computed, gas phase, 298.15 K, ±0.5 kcal/mol)

CSCN=CC(N)=O:

{"ion_formed": "CSC[NH+]=CC(N)=O", "atom": "N", "proton_affinity_kcal_per_mol": 214.8}
{"ion_formed": "CSCN=CC(N)=[OH+]", "atom": "O", "proton_affinity_kcal_per_mol": 209.0}
{"ion_formed": "C[SH+]CN=CC(N)=O", "atom": "S", "proton_affinity_kcal_per_mol": 201.8}

CSCN=COc1ccccc1:

{"ion_formed": "CSC[NH+]=COc1ccccc1", "atom": "N", "proton_affinity_kcal_per_mol": 225.6}
{"ion_formed": "C[SH+]CN=COc1ccccc1", "atom": "S", "proton_affinity_kcal_per_mol": 205.1}